Computed reaction enthalpies from bond strengths (gas phase, 298.15 K, bond dissociation enthalpies in kJ/mol, machine-learned potential, ±1.8 kJ/mol)

Nc1nnsn1 + hydrogen bromide, Br -> Brc1nnsn1 + ammonia, N: ΔH 51.1 kJ/mol
  broken: C-N in Nc1nnsn1 477.4, Br-H in hydrogen bromide, Br 364.7
  formed: C-Br in Brc1nnsn1 342.4, N-H in ammonia, N 448.6